Electron affinities of radicals (calculated, isolated molecules, 298.15 K, from a machine-learned potential, ±1.8 kJ/mol)

radical: anion; electron affinity (kJ/mol)
[O]CCC1CCC1: [O-]CCC1CCC1; 179
[O]CCCC1CO1: [O-]CCCC1CO1; 202
[O]CCBr: [O-]CCBr; 231
[O]CCc1ccc([N+](=O)[O-])cc1: O=[N+]([O-])c1ccc(CC[O-])cc1; 243
[O]B(O)CCF: [O-]B(O)CCF; 320
[O]B(O)CCBr: [O-]B(O)CCBr; 334